Computed isomers (isolated molecules, 298.15 K)

**C10H13FO (±0.01 eV)**

isomer: enthalpy above the lowest of these (eV)
F[C@H]1CC[C@@H](c2ccco2)CC1: 0.035
F[C@H]1CC[C@H](c2ccco2)CC1: 0.000

**C11H21F3O2Si (±0.012 eV)**

COC[Si](C)(C)O[C@@H]1[C@@H](C)[C@@H](C(F)F)C[C@@H]1F: 0.146
COC[Si](C)(C)O[C@@H]1[C@@H](C)[C@H](C(F)F)C[C@H]1F: 0.000
COC[Si](C)(C)O[C@@H]1[C@@H](C)[C@@H](C(F)F)C[C@H]1F: 0.118
COC[Si](C)(C)O[C@@H]1[C@@H](C)[C@H](C(F)F)C[C@@H]1F: 0.080

**C5H4F3NO3 (±0.02 eV)**

N#CCOC(=O)COC(F)(F)F: 1.325
O=C1C[C@@H](OC(F)(F)F)C(=O)N1: 0.000
O=[N+]([O-])/C=C/C=C/OC(F)(F)F: 4.536
O=[N+]([O-])C1=C[C@@H](OC(F)(F)F)C1: 5.053
O=C[C@@H](/C=C/[N+](=O)[O-])C(F)(F)F: 4.457
N#C[C@@H](O)C(=O)COC(F)(F)F: 1.683